**Isomers, computed (isolated molecules, 298.15 K)**

C9H11NO4 (±3 kJ/mol)

| isomer | ΔH relative to the lowest isomer listed (kJ/mol) |
| --- | --- |
| CCOc1cc2c(o1)NC[C@H]2C(=O)O | 227 |
| CC#CCC(=O)OC(=O)CNC(C)=O | 188 |
| NCOC(=O)OCOc1ccccc1 | 120 |
| CN(CC(=O)O)C(=O)Cc1ccco1 | 116 |
| CN(Cc1ccco1)C(=O)CC(=O)O | 113 |
| N[C@](O)(COc1ccccc1)C(=O)O | 95 |
| NC(=O)CC(O)(O)Oc1ccccc1 | 35 |
| C=C(C)[C@H]1C(=O)NC(=O)[C@@H]1CC(=O)O | 0 |

C20H24N4 (±4 kJ/mol)

| isomer | ΔH relative to the lowest isomer listed (kJ/mol) |
| --- | --- |
| C#C[C@H]1NCC[C@H]1[C@H](C)c1ccc(/C=N/[C@H]2CCc3c[nH]cc32)[nH]1 | 292 |
| C[C@H]1CCC[C@@H](CCCc2cccc3c2nnc2ccnnc23)C1 | 153 |
| CCc1cccc2cncc(/N=C/[C@H]3[C@H](CCN)CC[C@@H]3C#N)c12 | 84 |
| c1ccc2cc(CNc3nc[nH]c3NC3CCCCC3)ccc2c1 | 0 |

C18H28N2O2S (±1.4 kJ/mol)

| isomer | ΔH relative to the lowest isomer listed (kJ/mol) |
| --- | --- |
| C#C[C@H]1CNCC[C@H]1NC(=O)[C@@H]1CC[C@@H]2S[C@H]2CC[C@@H]1CCO | 24 |
| C#C[C@H]1CNCC[C@H]1NC(=O)[C@@H]1CC[C@H]2S[C@@H]2CC[C@@H]1CCO | 19 |
| C#C[C@H]1CNCC[C@H]1NC(=O)[C@@H]1CC[C@@H]2S[C@H]2CC[C@H]1CCO | 10 |
| C#C[C@H]1CNCC[C@H]1NC(=O)[C@@H]1CC[C@H]2S[C@H]2CC[C@H]1CCO | 0 |

C9H13NO5 (±3 kJ/mol)

| isomer | ΔH relative to the lowest isomer listed (kJ/mol) |
| --- | --- |
| COC(=O)[C@H]1CCN(OC(C)=O)C(=O)C1 | 123 |
| CC(=O)O[C@H]1CCN(OC(C)=O)C(=O)C1 | 101 |
| COC(=O)[C@H]1CCN(C(=O)OC)C(=O)C1 | 0 |